Bonds broken and formed (computed, gas phase, 298.15 K, bond dissociation enthalpies in kJ/mol, ±2 kJ/mol):

CC(=O)C1CC(C)CN1 + chloromethane (CCl) → methane (C) + CC(=O)C1CC(CCl)CN1
Broken: H-C in CC(=O)C1CC(C)CN1 423.2, C-Cl in chloromethane (CCl) 349.7
Formed: H-C in methane (C) 438.0, C-Cl in CC(=O)C1CC(CCl)CN1 352.8
ΔH = 772.9 - 790.8 = -17.9 kJ/mol